# Enthalpies of homolysis (calculated, gas phase, 298.15 K, some bonds left out, from a machine-learned potential, ±0.6 kcal/mol)

## CC(=O)NCOC(=O)C(N)O

bond: radicals formed | enthalpy of homolysis (kcal/mol)
- C-C: methyl radical ([CH3]) + NC(O)C(=O)OCN[C]=O | 89.1
- C-N: acetyl radical (C[C]=O) + [NH]COC(=O)C(N)O | 97.2
- C-N: CC([NH])=O + [CH2]OC(=O)C(N)O | 98.3
- C-O: CC(=O)NC[O] + NC(O)[C]=O | 101.3
- C-C: CC(=O)NCO[C]=O + N[CH]O | 87.7
- C-N: CC(=O)NCOC(=O)[CH]O + amino radical ([NH2]) | 74.3
- C-O: CC(=O)NCOC(=O)[CH]N + hydroxyl radical ([OH]) | 78.2
- C-H: [CH2]C(=O)NCOC(=O)C(N)O + hydrogen atom ([H]) | 99.7
- N-H: CC(=O)[N]COC(=O)C(N)O + hydrogen atom ([H]) | 109.9
- C-H: CC(=O)N[CH]OC(=O)C(N)O + hydrogen atom ([H]) | 98.3
- C-H: CC(=O)NCOC(=O)[C](N)O + hydrogen atom ([H]) | 80.4
- N-H: CC(=O)NCOC(=O)C([NH])O + hydrogen atom ([H]) | 102.3
- O-H: CC(=O)NCOC(=O)C(N)[O] + hydrogen atom ([H]) | 107.9

## CC(=O)NCOC(=O)C(N)OC(C)=O

- C-C: methyl radical ([CH3]) + CC(=O)OC(N)C(=O)OCN[C]=O | 89.3
- C-N: acetyl radical (C[C]=O) + CC(=O)OC(N)C(=O)OC[NH] | 98.0
- C-N: CC([NH])=O + [CH2]OC(=O)C(N)OC(C)=O | 99.4
- C-O: [CH2]NC(C)=O + CC(=O)OC(N)C([O])=O | 87.4
- C-O: CC(=O)NC[O] + CC(=O)OC(N)[C]=O | 101.6
- C-C: CC(=O)NCO[C]=O + CC(=O)O[CH]N | 88.0
- C-N: CC(=O)NCOC(=O)[CH]OC(C)=O + amino radical ([NH2]) | 83.4
- C-O: CC(=O)NCOC(=O)[CH]N + CC([O])=O | 71.0
- C-O: CC(=O)NCOC(=O)C(N)[O] + acetyl radical (C[C]=O) | 100.7
- C-C: CC(=O)NCOC(=O)C(N)O[C]=O + methyl radical ([CH3]) | 94.9
- C-H: [CH2]C(=O)NCOC(=O)C(N)OC(C)=O + hydrogen atom ([H]) | 98.1
- N-H: CC(=O)[N]COC(=O)C(N)OC(C)=O + hydrogen atom ([H]) | 111.5
- C-H: CC(=O)N[CH]OC(=O)C(N)OC(C)=O + hydrogen atom ([H]) | 98.8
- C-H: CC(=O)NCOC(=O)[C](N)OC(C)=O + hydrogen atom ([H]) | 85.2
- N-H: CC(=O)NCOC(=O)C([NH])OC(C)=O + hydrogen atom ([H]) | 104.4
- C-H: [CH2]C(=O)OC(N)C(=O)OCNC(C)=O + hydrogen atom ([H]) | 97.3

## CC(=O)NCOC(=O)C(N)S(C)(=O)=O

- C-C: methyl radical ([CH3]) + CS(=O)(=O)C(N)C(=O)OCN[C]=O | 89.4
- C-N: acetyl radical (C[C]=O) + CS(=O)(=O)C(N)C(=O)OC[NH] | 97.1
- C-N: CC([NH])=O + [CH2]OC(=O)C(N)S(C)(=O)=O | 98.6
- C-O: [CH2]NC(C)=O + CS(=O)(=O)C(N)C([O])=O | 88.5
- C-O: CC(=O)NC[O] + CS(=O)(=O)C(N)[C]=O | 101.6
- C-C: CC(=O)NCO[C]=O + CS(=O)(=O)[CH]N | 80.4
- C-N: CC(=O)NCOC(=O)[CH]S(C)(=O)=O + amino radical ([NH2]) | 86.4
- C-S: CC(=O)NCOC(=O)[CH]N + C[S](=O)=O | 49.2
- C-H: [CH2]C(=O)NCOC(=O)C(N)S(C)(=O)=O + hydrogen atom ([H]) | 99.4
- N-H: CC(=O)[N]COC(=O)C(N)S(C)(=O)=O + hydrogen atom ([H]) | 108.2
- C-H: CC(=O)N[CH]OC(=O)C(N)S(C)(=O)=O + hydrogen atom ([H]) | 99.3
- C-H: CC(=O)NCOC(=O)[C](N)S(C)(=O)=O + hydrogen atom ([H]) | 80.1
- N-H: CC(=O)NCOC(=O)C([NH])S(C)(=O)=O + hydrogen atom ([H]) | 101.1
- C-H: [CH2]S(=O)(=O)C(N)C(=O)OCNC(C)=O + hydrogen atom ([H]) | 104.1